**Bond lengths and angles, computed (isolated molecules, atoms numbered as in the SMILES, hydrogens last)**

**CO[C@]1(OCC(C)C)C[C@H]2[C@H](CN)SC[C@]2(C)C1**

bond: length (Å)
- C1-O2: 1.417
- O2-C3: 1.411
- C3-O4: 1.407
- O4-C5: 1.421
- C5-C6: 1.516
- C6-C7: 1.523
- C6-C8: 1.522
- C3-C9: 1.551
- C9-C10: 1.519
- C10-C11: 1.511
- C11-C12: 1.533
- C12-N13: 1.452
- C11-S14: 1.845
- S14-C15: 1.839
- C15-C16: 1.524
- C16-C17: 1.529
- C16-C18: 1.530
- C18-C3: 1.554
- C16-C10: 1.531

angle: value (degrees)
- C1-O2-C3: 114.1
- O2-C3-O4: 111.1
- O2-C3-C9: 106.2
- O2-C3-C18: 112.6
- O4-C3-C9: 113.6
- O4-C3-C18: 106.9
- C9-C3-C18: 106.5
- C3-O4-C5: 114.9
- O4-C5-C6: 108.5
- C5-C6-C7: 109.4
- C5-C6-C8: 111.1
- C7-C6-C8: 111.2
- C3-C9-C10: 102.4
- C9-C10-C11: 123.4

**NC(=O)NC(=O)NF**

bond: length (Å)
- N1-C2: 1.344
- C2=O3: 1.210
- C2-N4: 1.415
- N4-C5: 1.371
- C5=O6: 1.204
- C5-N7: 1.420
- N7-F8: 1.387

angle: value (degrees)
- N1-C2-O3: 126.1
- N1-C2-N4: 115.3
- O3-C2-N4: 118.6
- C2-N4-C5: 128.0
- N4-C5-O6: 126.6
- N4-C5-N7: 109.5
- O6-C5-N7: 123.8
- C5-N7-F8: 109.2

**C#CC[C@H]1CC[C@H]1CC=C**

bond: length (Å)
- C1#C2: 1.206
- C2-C3: 1.462
- C3-C4: 1.527
- C4-C5: 1.547
- C5-C6: 1.546
- C6-C7: 1.543
- C7-C8: 1.519
- C8-C9: 1.497
- C9=C10: 1.332
- C7-C4: 1.555

angle: value (degrees)
- C1-C2-C3: 178.3
- C2-C3-C4: 111.4
- C3-C4-C5: 112.5
- C3-C4-C7: 114.0
- C5-C4-C7: 87.8
- C4-C5-C6: 88.8
- C5-C6-C7: 88.3
- C6-C7-C8: 119.4
- C6-C7-C4: 88.5
- C8-C7-C4: 120.9
- C7-C8-C9: 112.3
- C8-C9-C10: 124.8